# Heats of reaction (calculated, gas phase, 298.15 K, from a machine-learned potential, ±0.04 eV)

reaction: reaction enthalpy (eV); Gibbs energy of reaction (eV)
CC(=O)CNS(=O)(=O)c1cccc(C2CC2)c1 + hydroxylamine (NO) = CC(CNS(=O)(=O)c1cccc(C2CC2)c1)=NO + water (O): -0.455; -0.376
CC(=O)CNS(=O)(=O)c1cccc(Cl)c1 + methylamine (CN) = CN=C(C)CNS(=O)(=O)c1cccc(Cl)c1 + water (O): -0.093; -0.052